Castle cut from germanium, Ge85H108, heated, 1.5 ps at each temperature, computed

| temperature (K) | bonds left from before heating | pieces | outcome |
| --- | --- | --- | --- |
| 300 | 100% | 1 | holds its shape |
| 700 | 100% | 1 | holds its shape |
| 1100 | 100% | 1 | holds its shape |
| 1600 | 99% | 1 | bends but holds |
| 2200 | 95% | 1 | holds its shape |

Giraffe cut from magnesium oxide, Mg27O27, heated, 1.5 ps at each temperature

| temperature (K) | bonds left from before heating | pieces | outcome |
| --- | --- | --- | --- |
| 300 | 100% | 1 | bends but holds |
| 700 | 94% | 1 | bends but holds |
| 1100 | 91% | 1 | bends but holds |
| 1600 | 91% | 1 | bends but holds |
| 2200 | 75% | 1 | rearranges |

Spider cut from copper chloride, Cu13Cl13

Root-mean-square spreads of the atoms along three axes (Å): as cut 3.5 × 3.2 × 1.2, relaxed 2.9 × 2.3 × 1.3

Energy released: 15.4 eV, ±2%

Starfish cut from calcium oxide, Ca17O17

Root-mean-square spreads of the atoms along three axes (Å): as cut 3.7 × 3.2 × 1.1, relaxed 3.4 × 2.0 × 1.3

Energy released: 36.1 eV, ±2%